# Deprotonation enthalpies (computed, gas phase, 298.15 K, ±3 kJ/mol)

## CC(=O)CC(=O)O

ion formed: atom | deprotonation enthalpy (kJ/mol)
- CC(=O)[CH-]C(=O)O: C | 1383
- CC(=O)CC(=O)[O-]: O | 1405

## C#CCCC(OC(C)=O)c1ccncc1

- C#CCCC(OC([CH2-])=O)c1ccncc1: C | 1508
- [C-]#CCCC(OC(C)=O)c1ccncc1: C | 1558

## CS(=O)(=O)c1ccc2nc(C#N)[nH]c2c1

- CS(=O)(=O)c1ccc2nc(C#N)[n-]c2c1: N | 1309
- [CH2-]S(=O)(=O)c1ccc2nc(C#N)[nH]c2c1: C | 1485